Computed tautomers (gas phase, 298.15 K, ±1.4 kJ/mol)

tautomer A,tautomer B,ΔH (A to B) (kJ/mol),ΔG (A to B) (kJ/mol),B at equilibrium (%)
CN(C)CC(N)=O,CN(C)CC(=N)O,51,53,<1
CN(C)CC(N)=O,CN(C)C=C(N)O,102,102,<1
COC(=O)C(C)=O,C=C(O)C(=O)OC,15,19,<1
COC(=O)CB(O)O,COC(O)=CB(O)O,81,83,<1
COC(=O)CBr,COC(O)=CBr,96,100,<1